Computed bonds broken and formed (isolated molecules, 298.15 K, bond dissociation enthalpies in kcal/mol, ±0.5 kcal/mol)

NCC1CCCCNO1 + hydrogen bromide (Br) -> NBr + CC1CCCCNO1: ΔH 19.7 kcal/mol
  broken: N-C in NCC1CCCCNO1 87.8, Br-H in hydrogen bromide (Br) 87.2
  formed: N-Br in NBr 52.1, C-H in CC1CCCCNO1 103.2

NCC1CCCN1 + hydrogen ([H][H]) -> methylamine (CN) + pyrrolidine (C1CCNC1): ΔH -3.4 kcal/mol
  broken: C-C in NCC1CCCN1 75.7, H-H in hydrogen ([H][H]) 104.1
  formed: C-H in methylamine (CN) 92.7, C-H in pyrrolidine (C1CCNC1) 90.5

NCC1CCCNC1 + hydrogen peroxide (OO) -> water (O) + ONCC1CCCNC1: ΔH -31.3 kcal/mol
  broken: H-N in NCC1CCCNC1 99.7, O-O in hydrogen peroxide (OO) 50.1
  formed: H-O in water (O) 118.6, N-O in ONCC1CCCNC1 62.5